## Reaction enthalpies from bond strengths, computed (isolated molecules, 298.15 K, bond dissociation enthalpies in kJ/mol, ±2 kJ/mol)

BrC1CC(c2ccccc2)CO1 + ClCl (chlorine) → Clc1ccccc1 (chlorobenzene) + ClC1COC(Br)C1: ΔH -82.6 kJ/mol
  broken: C-C in BrC1CC(c2ccccc2)CO1 422.6, Cl-Cl in ClCl (chlorine) 242.0
  formed: C-Cl in Clc1ccccc1 (chlorobenzene) 405.4, C-Cl in ClC1COC(Br)C1 341.8

CC(=O)OC(F)CCC(=O)O + ClCl (chlorine) → CC(=O)OCl + O=C(O)CCC(F)Cl: ΔH 82.3 kJ/mol
  broken: O-C in CC(=O)OC(F)CCC(=O)O 397.7, Cl-Cl in ClCl (chlorine) 242.0
  formed: O-Cl in CC(=O)OCl 196.7, C-Cl in O=C(O)CCC(F)Cl 360.7

S=CCOc1ccccc1 + O (water) → OC(C=S)Oc1ccccc1 + [H][H] (hydrogen): ΔH 49.2 kJ/mol
  broken: C-H in S=CCOc1ccccc1 302.8, O-H in O (water) 496.4
  formed: C-O in OC(C=S)Oc1ccccc1 314.6, H-H in [H][H] (hydrogen) 435.4